Calculated positions (Å) and forces (eV/Å, ±0.009), a distorted molecule. Atoms in the order of the SMILES, hydrogens last

COCCSSCc1ccc(N)cc1

Energy above the relaxed shape: 0.328 eV

C1: at (-2.250, 0.045, 3.363); force (0.366, 0.484, -0.474)
O2: at (-1.066, 0.326, 2.644); force (0.113, 0.135, -0.142)
C3: at (-0.299, -0.837, 2.347); force (-1.717, -0.629, 1.208)
C4: at (0.863, -0.416, 1.546); force (0.427, -0.737, -0.619)
S5: at (1.883, -1.859, 1.089); force (0.289, 0.029, 0.194)
S6: at (0.704, -2.986, -0.110); force (-0.124, -0.106, 0.276)
C7: at (1.035, -2.299, -1.751); force (0.295, 0.449, 0.063)
C8: at (0.724, -0.841, -1.847); force (-1.072, 0.111, -0.307)
C9: at (1.736, 0.105, -1.858); force (-1.532, 2.090, 0.206)
C10: at (1.452, 1.504, -1.833); force (-2.020, -1.568, 0.180)
C11: at (0.108, 1.938, -1.806); force (-0.134, -0.097, -0.536)
N12: at (-0.245, 3.325, -1.864); force (0.356, -1.627, -0.009)
C13: at (-0.931, 0.973, -1.854); force (1.545, -1.187, -0.032)
C14: at (-0.635, -0.407, -1.874); force (1.317, 1.369, 0.172)
H15: at (-2.903, -0.584, 2.778); force (-0.316, -0.385, -0.179)
H16: at (-2.761, 0.989, 3.552); force (0.147, -0.035, -0.014)
H17: at (-2.014, -0.429, 4.297); force (0.024, -0.333, 0.587)
H18: at (-0.940, -1.580, 1.819); force (0.397, 0.437, 0.013)
H19: at (-0.012, -1.335, 3.302); force (0.132, 0.296, -0.474)
H20: at (0.574, 0.075, 0.633); force (-0.175, 0.354, -0.195)
H21: at (1.512, 0.214, 2.125); force (0.402, 0.356, 0.205)
H22: at (0.447, -2.908, -2.409); force (-0.565, -0.244, -0.390)
H23: at (2.062, -2.488, -2.012); force (0.475, -0.038, 0.043)
H24: at (2.747, -0.143, -1.816); force (1.427, -0.761, -0.009)
H25: at (2.209, 2.230, -1.763); force (1.006, 0.627, -0.074)
H26: at (0.495, 3.876, -1.465); force (-0.248, 0.397, 0.199)
H27: at (-1.153, 3.455, -1.440); force (0.284, 0.413, 0.104)
H28: at (-1.943, 1.275, -1.894); force (-0.841, 0.383, 0.026)
H29: at (-1.425, -1.133, -1.872); force (-0.252, -0.183, -0.020)

Bond to hydrogen, length, relaxed length, force on H away from its neighbour:
C1–H15 1.079 1.094 0.513
C1–H16 1.090 1.086 -0.102
C1–H17 1.074 1.095 0.663
C3–H18 1.114 1.095 -0.526
C3–H19 1.115 1.096 -0.504
C4–H20 1.076 1.087 0.374
C4–H21 1.074 1.092 0.562
C7–H22 1.072 1.092 0.688
C7–H23 1.076 1.088 0.449
C9–H24 1.042 1.083 1.566
C10–H25 1.051 1.083 1.153
N12–H26 1.005 1.006 0.114
N12–H27 1.011 1.006 -0.158
C13–H28 1.057 1.083 0.914
C14–H29 1.073 1.083 0.309